# Geometry and vibrations, computed (isolated molecules, Å, at the energy minimum)

## COC(=O)[C@H](OC)c1cnc[nH]1, C7H10N2O3

Harmonic vibrations (cm^-1): 25, 63, 79, 113, 134, 150, 161, 225, 238, 276, 326, 356, 378, 460, 613, 673, 689, 757, 778, 820, 844, 860, 935, 951, 977, 1029, 1044, 1115, 1141, 1146, 1185, 1186, 1205, 1220, 1235, 1270, 1279, 1346, 1387, 1402, 1455, 1476, 1482, 1497, 1498, 1507, 1512, 1519, 1614, 1791, 3009, 3048, 3070, 3079, 3152, 3155, 3188, 3252, 3264, 3636
Zero-point energy: 4.790 eV
Entropy at 298.15 K (vibrations below 60 cm^-1 counted as 60): 455.6 J/(mol K)
Rotational constants (GHz): 1.476, 0.654, 0.538

22
COC(=O)[C@H](OC)c1cnc[nH]1
C -2.642 -0.108 -2.554
O -1.457 0.428 -1.947
C -0.944 -0.326 -0.977
O -1.420 -1.370 -0.604
C 0.329 0.275 -0.403
O 1.354 -0.576 -0.893
C 2.648 -0.078 -0.607
C 0.271 0.330 1.082
C 0.602 1.309 1.982
N 0.440 0.861 3.270
C 0.016 -0.377 3.145
N -0.097 -0.750 1.848
H -2.940 0.619 -3.299
H -3.419 -0.237 -1.805
H -2.422 -1.067 -3.014
H 0.460 1.289 -0.790
H 2.819 -0.009 0.468
H 2.791 0.909 -1.055
H 3.351 -0.779 -1.045
H 0.947 2.307 1.770
H -0.221 -1.041 3.958
H -0.463 -1.608 1.469

## COC(=O)[C@H](O[C@H]1CCC[C@H]([C@H](C)OC)C1)c1ccncn1, C16H24N2O4

Harmonic vibrations (cm^-1): 17, 18, 30, 39, 52, 61, 70, 89, 102, 127, 150, 168, 176, 194, 216, 227, 248, 249, 276, 293, 323, 343, 364, 372, 374, 383, 428, 442, 486, 508, 514, 558, 570, 612, 665, 688, 711, 757, 804, 810, 818, 855, 865, 872, 901, 914, 931, 940, 952, 984, 984, 1007, 1020, 1022, 1029, 1052, 1057, 1081, 1092, 1097, 1110, 1122, 1158, 1167, 1181, 1183, 1185, 1189, 1196, 1204, 1216, 1223, 1237, 1245, 1272, 1279, 1294, 1309, 1320, 1328, 1339, 1344, 1364, 1374, 1382, 1386, 1390, 1396, 1411, 1420, 1421, 1442, 1476, 1477, 1485, 1488, 1498, 1500, 1504, 1505, 1506, 1507, 1513, 1518, 1522, 1605, 1627, 1796, 3006, 3015, 3020, 3028, 3030, 3036, 3037, 3041, 3048, 3067, 3068, 3070, 3076, 3087, 3096, 3108, 3117, 3128, 3132, 3151, 3180, 3186, 3192, 3229
Zero-point energy: 10.709 eV
Entropy at 298.15 K (vibrations below 60 cm^-1 counted as 60): 651.7 J/(mol K)
Rotational constants (GHz): 0.551, 0.142, 0.128

46
COC(=O)[C@H](O[C@H]1CCC[C@H]([C@H](C)OC)C1)c1ccncn1
C -3.972 -1.854 0.297
O -2.736 -2.174 -0.356
C -1.998 -1.116 -0.692
O -2.285 0.026 -0.445
C -0.739 -1.549 -1.457
O 0.209 -0.526 -1.461
C 0.763 -0.243 -0.172
C 2.037 -1.036 0.062
C 2.669 -0.646 1.397
C 2.917 0.859 1.475
C 1.644 1.671 1.219
C 0.644 1.556 2.379
C -0.612 2.388 2.159
O 1.257 1.839 3.636
C 1.753 3.150 3.788
C 1.028 1.249 -0.119
C -1.129 -1.834 -2.888
C -1.130 -0.820 -3.838
C -1.526 -1.174 -5.118
N -1.893 -2.417 -5.440
C -1.852 -3.303 -4.447
N -1.488 -3.083 -3.183
H -4.586 -1.232 -0.348
H -4.454 -2.806 0.487
H -3.779 -1.326 1.227
H -0.370 -2.477 -1.013
H 0.025 -0.505 0.593
H 1.828 -2.108 0.032
H 2.726 -0.815 -0.757
H 3.609 -1.183 1.531
H 2.018 -0.956 2.218
H 3.334 1.117 2.448
H 3.658 1.133 0.718
H 1.914 2.727 1.132
H 0.342 0.515 2.496
H -1.178 2.442 3.088
H -0.378 3.402 1.832
H -1.246 1.931 1.401
H 2.075 3.238 4.822
H 0.988 3.905 3.594
H 2.611 3.345 3.139
H 1.727 1.490 -0.925
H 0.101 1.780 -0.326
H -0.828 0.182 -3.580
H -1.553 -0.442 -5.915
H -2.142 -4.316 -4.692

## COC(=O)[C@H](O[C@H]1CCC[C@]1(NN)C(=O)O)c1cnc(C)cn1, C14H20N4O5

Harmonic vibrations (cm^-1): 13, 22, 35, 57, 64, 72, 77, 81, 94, 104, 127, 150, 157, 182, 197, 204, 234, 276, 285, 289, 323, 351, 363, 380, 388, 416, 419, 430, 460, 485, 490, 543, 588, 636, 649, 675, 689, 712, 749, 769, 779, 788, 829, 844, 864, 869, 906, 910, 927, 942, 958, 965, 975, 1012, 1021, 1024, 1045, 1056, 1059, 1066, 1083, 1096, 1128, 1151, 1166, 1184, 1185, 1194, 1220, 1234, 1237, 1246, 1268, 1274, 1283, 1299, 1311, 1315, 1331, 1332, 1341, 1352, 1367, 1369, 1400, 1405, 1420, 1478, 1480, 1485, 1486, 1497, 1498, 1507, 1509, 1516, 1524, 1537, 1582, 1630, 1679, 1801, 1812, 3030, 3047, 3053, 3061, 3064, 3069, 3075, 3109, 3126, 3127, 3135, 3143, 3145, 3155, 3168, 3179, 3188, 3432, 3490, 3580
Zero-point energy: 9.588 eV
Entropy at 298.15 K (vibrations below 60 cm^-1 counted as 60): 658.9 J/(mol K)
Rotational constants (GHz): 0.414, 0.166, 0.139

43
COC(=O)[C@H](O[C@H]1CCC[C@]1(NN)C(=O)O)c1cnc(C)cn1
C -4.026 0.084 -1.887
O -2.591 0.080 -1.930
C -1.999 -0.097 -0.751
O -2.581 -0.320 0.279
C -0.486 0.004 -0.902
O 0.175 -0.377 0.274
C 0.290 -1.795 0.449
C 1.442 -2.356 -0.368
C 2.707 -1.917 0.394
C 2.250 -1.594 1.831
C 0.767 -1.977 1.912
N 0.089 -1.127 2.887
N -1.333 -1.346 2.859
C 0.627 -3.467 2.268
O 1.525 -4.249 2.088
O -0.560 -3.847 2.725
C -0.091 1.427 -1.202
C 1.105 1.708 -1.857
N 1.511 2.951 -2.091
C 0.713 3.937 -1.662
C 1.153 5.342 -1.921
C -0.484 3.646 -1.008
N -0.893 2.399 -0.775
H -4.392 -0.864 -1.502
H -4.373 0.893 -1.250
H -4.345 0.234 -2.911
H -0.194 -0.633 -1.744
H -0.675 -2.269 0.252
H 1.365 -3.442 -0.382
H 1.421 -2.011 -1.402
H 3.452 -2.708 0.385
H 3.150 -1.036 -0.068
H 2.339 -0.526 2.031
H 2.822 -2.131 2.581
H 0.275 -0.171 2.603
H -1.705 -1.000 3.732
H -1.770 -0.852 2.084
H -1.120 -3.030 2.821
H 1.749 0.906 -2.197
H 1.214 5.522 -2.994
H 2.145 5.503 -1.505
H 0.463 6.060 -1.484
H -1.130 4.443 -0.664